Bond lengths and angles of C/N=C(/CCCl)[N+](=O)[O-] (calculated, isolated molecules, atoms numbered as in the SMILES, hydrogens last):

{"bond": "C1-N2", "length_angstrom": 1.451}
{"bond": "N2=C3", "length_angstrom": 1.250}
{"bond": "C3-C4", "length_angstrom": 1.495}
{"bond": "C4-C5", "length_angstrom": 1.517}
{"bond": "C5-Cl6", "length_angstrom": 1.784}
{"bond": "C3-N7", "length_angstrom": 1.511}
{"bond": "N7=O8", "length_angstrom": 1.218}
{"bond": "N7-O9", "length_angstrom": 1.224}

{"angle": "C1-N2-C3", "value_degrees": 123.5}
{"angle": "N2-C3-C4", "value_degrees": 125.1}
{"angle": "N2-C3-N7", "value_degrees": 122.2}
{"angle": "C4-C3-N7", "value_degrees": 112.6}
{"angle": "C3-C4-C5", "value_degrees": 113.3}
{"angle": "C4-C5-Cl6", "value_degrees": 111.1}
{"angle": "C3-N7-O8", "value_degrees": 118.0}
{"angle": "C3-N7-O9", "value_degrees": 116.0}
{"angle": "O8-N7-O9", "value_degrees": 126.0}